## Computed geometry and vibrations of CS(=O)(=O)[SiH2]Cc1ccc(F)cc1, C8H11FO2SSi (gas phase, Å, at the energy minimum)

Harmonic vibrations (cm^-1): 29, 54, 66, 92, 114, 150, 181, 195, 241, 302, 331, 344, 369, 418, 424, 436, 450, 510, 547, 560, 628, 644, 660, 725, 753, 775, 786, 832, 848, 856, 865, 939, 957, 964, 971, 977, 1035, 1098, 1135, 1143, 1178, 1194, 1243, 1268, 1318, 1323, 1336, 1338, 1441, 1452, 1453, 1459, 1551, 1640, 1657, 2259, 2288, 3040, 3048, 3102, 3155, 3169, 3175, 3197, 3216, 3218
Zero-point energy: 110.3 kcal/mol
Entropy at 298.15 K (vibrations below 60 cm^-1 counted as 60): 489.8 J/(mol K)
Rotational constants (GHz): 1.155, 0.380, 0.339

24
C8H11FO2SSi
H 0.3623 2.6013 -1.1663
O -2.2588 2.4558 -2.0670
C 0.3180 -1.6544 -0.2206
F 3.9017 -1.4271 0.1417
C 1.6731 -1.8386 -0.4736
Si -2.0855 1.0577 0.5670
H 2.9536 -0.0675 2.1178
H -1.8379 -0.7812 2.1587
H -2.1808 -1.3715 0.5364
H 0.5307 0.2597 2.5626
O -1.7743 0.0084 -2.1994
C -0.1131 -0.9003 0.8717
H 0.3941 1.7237 -2.7241
C -1.5812 -0.6587 1.1036
C 2.2046 -0.5022 1.4730
C 2.5917 -1.2561 0.3799
H -1.3589 2.1127 1.2976
H 2.0162 -2.4193 -1.3168
C 0.1737 1.6516 -1.6599
H -0.4122 -2.0802 -0.8944
H -3.5392 1.2810 0.5766
C 0.8459 -0.3287 1.7104
S -1.5608 1.2938 -1.5695
H 0.7370 0.8399 -1.2055